Geometry and vibrations (calculated, gas phase, Å, at the energy minimum)

CC(=O)N[C@H]1CCc2cnn([C@H](C)[C@H]3C[C@@H]3C(N)(F)F)c2C1, C15H22F2N4O:

44
CC(=O)N[C@H]1CCc2cnn([C@H](C)[C@H]3C[C@@H]3C(N)(F)F)c2C1
N -3.7739 2.4501 0.4203
N 2.7845 -1.7409 1.1378
H -0.4454 -2.3442 0.3400
C 0.1352 -0.3176 0.6853
C -3.2393 1.0214 -1.4245
H -2.8388 -0.1009 -3.2827
N -0.5816 1.7970 0.5071
H -0.0049 -2.3596 2.9079
C 0.4574 -1.7270 0.3270
F -5.4149 1.8024 -0.9740
C -1.8703 1.3671 -1.9164
H 5.6598 -2.2493 0.0770
C -0.7217 0.4754 -1.5451
H 1.3350 0.1011 -2.1226
C 0.9984 -1.9487 2.7833
N -0.4263 0.6122 -0.1197
H 3.0988 -0.9638 1.6895
C -0.1167 1.5960 1.7404
H 1.5168 -3.3537 1.2297
H 4.9873 -1.0767 -1.0458
H 0.8402 1.7992 -2.1930
H -2.7701 2.5354 0.5370
O 3.1591 -2.9992 -0.6971
C 1.4516 -2.2744 1.3604
H 5.0570 -0.6979 0.6880
H 0.8972 -1.8174 -0.6658
C 3.5422 -2.1446 0.0853
H 0.2897 0.6637 -3.4356
H 1.6487 -2.4522 3.4989
H -3.3427 0.1102 -0.8524
C 4.8936 -1.4866 -0.0434
C 0.3470 0.2803 1.9114
C -2.9198 0.9002 -2.8848
H 1.9695 -0.0648 3.2641
C 0.5177 0.7751 -2.3765
H -4.2538 3.2846 0.7254
H -3.3388 1.6363 -3.5521
H 0.3992 -0.2628 3.9872
H -0.1473 2.4032 2.4537
F -3.9863 3.2235 -1.7537
C -4.0949 2.1324 -0.9049
H -1.0212 -0.5653 -1.6896
H -1.6372 2.4219 -1.9463
C 0.9600 -0.4413 3.0694

Vibrational wavenumbers, cm⁻¹: 16, 31, 36, 45, 51, 54, 84, 92, 123, 128, 149, 154, 205, 226, 241, 251, 285, 296, 310, 330, 344, 352, 386, 390, 420, 421, 443, 476, 486, 527, 547, 581, 589, 618, 623, 639, 660, 670, 711, 722, 773, 781, 809, 853, 862, 866, 897, 920, 944, 955, 963, 965, 988, 1001, 1006, 1030, 1034, 1048, 1060, 1067, 1069, 1080, 1104, 1125, 1132, 1136, 1168, 1172, 1180, 1205, 1231, 1235, 1237, 1270, 1274, 1288, 1289, 1314, 1316, 1332, 1348, 1363, 1377, 1384, 1397, 1409, 1411, 1413, 1424, 1450, 1472, 1480, 1482, 1492, 1495, 1498, 1504, 1509, 1532, 1541, 1549, 1618, 1664, 1739, 3007, 3029, 3041, 3047, 3050, 3057, 3075, 3088, 3098, 3100, 3124, 3129, 3142, 3148, 3150, 3184, 3189, 3238, 3248, 3486, 3608, 3654
Zero-point energy: 970 kJ/mol
Entropy at 298.15 K (vibrations below 60 cm^-1 counted as 60): 640.4 J/(mol K)
Rotational constants (GHz): 0.585, 0.140, 0.127

CC(=O)N[C@H]1CCc2cnn([C@H](C)[C@@H]3C[C@@H]3C(N)(F)F)c2C1, C15H22F2N4O:

44
CC(=O)N[C@H]1CCc2cnn([C@H](C)[C@@H]3C[C@@H]3C(N)(F)F)c2C1
F -1.4503 -3.7877 -2.2962
H 0.0958 -3.5827 -0.3221
H -0.7383 3.7828 1.2462
C -1.0040 -1.5484 -2.7102
H -0.4745 2.6364 3.2971
H 0.9071 4.1578 1.7062
C -1.4723 -0.3624 -1.9112
C -1.4434 -2.0121 4.0745
H -1.0392 -2.4016 -0.1205
F 0.6165 -3.2539 -2.6527
C -1.2541 -1.1347 2.8639
H -1.0478 -1.5726 4.9875
H 1.1736 2.1315 2.9287
N -0.2356 -2.6912 -0.6660
H 1.6287 0.1606 1.5206
H -0.2348 0.2352 3.9797
H 0.9195 4.3015 -1.5071
C -0.3213 0.9430 1.9689
N -0.5848 0.0241 3.0626
C 0.8822 1.3815 -0.0731
C 0.2531 3.3454 1.3870
C 1.1396 -0.1127 -2.0706
C 0.1795 2.2843 2.4975
C 0.9415 3.2728 -1.1868
C 2.2614 -0.2229 -3.0866
C -0.5184 -2.7987 -2.0383
H -0.9499 -2.9643 3.8921
H 0.3350 -0.5901 0.5936
O -1.6849 -1.4561 1.7627
H -2.5060 -2.2069 4.1975
H -0.3048 0.3000 -3.6460
H -1.3701 -0.4135 -0.8362
C 0.6932 0.3569 0.9875
H 2.1796 0.5742 -3.8224
H -1.5466 -1.7813 -3.6143
N 1.1919 1.1685 -1.3731
H 1.2594 -0.8748 -1.3043
H -2.3518 0.1580 -2.2569
H 2.1951 -1.1860 -3.5892
H 3.2314 -0.1440 -2.5990
H -1.2633 1.0892 1.4337
C -0.2174 -0.2629 -2.7256
N 1.2157 2.3198 -2.0754
C 0.7137 2.7378 0.0965

Vibrational wavenumbers, cm⁻¹: 37, 44, 53, 57, 68, 79, 86, 105, 128, 144, 165, 168, 206, 234, 242, 268, 281, 292, 301, 308, 342, 366, 385, 396, 398, 444, 448, 474, 493, 520, 527, 543, 576, 614, 633, 646, 662, 679, 714, 742, 775, 799, 821, 846, 860, 863, 866, 911, 939, 962, 962, 986, 1011, 1012, 1013, 1018, 1035, 1047, 1057, 1062, 1084, 1097, 1120, 1128, 1140, 1146, 1152, 1168, 1185, 1204, 1208, 1247, 1249, 1272, 1285, 1287, 1299, 1321, 1326, 1334, 1339, 1365, 1381, 1394, 1403, 1408, 1414, 1418, 1433, 1459, 1463, 1480, 1491, 1493, 1498, 1500, 1509, 1512, 1518, 1544, 1550, 1623, 1665, 1721, 3018, 3020, 3029, 3046, 3051, 3057, 3069, 3081, 3116, 3134, 3140, 3142, 3144, 3148, 3150, 3161, 3192, 3239, 3240, 3502, 3598, 3648
Zero-point energy: 972 kJ/mol
Entropy at 298.15 K (vibrations below 60 cm^-1 counted as 60): 632.2 J/(mol K)
Rotational constants (GHz): 0.326, 0.253, 0.158

CC(=O)N[C@H]1CCc2ncn(C)c2CC1, C11H17N3O:

32
CC(=O)N[C@H]1CCc2ncn(C)c2CC1
N 1.7131 -1.2448 -1.5178
O 2.9040 -2.2870 0.0907
H 1.8759 0.0299 0.0873
H -0.2116 0.6226 -2.0592
H -2.6366 0.5278 3.5365
H 1.4757 -1.2115 -2.4925
C 0.6461 0.9139 -1.4449
H 0.1226 2.9935 -1.3380
C -2.7887 2.5853 1.0843
C 0.2962 2.1685 -0.6484
C -0.0080 -0.9844 0.1851
H -0.8490 -1.1920 -0.4821
C 3.1428 -3.1075 -2.1428
H 0.3606 0.0026 2.0545
H 0.4019 -1.9373 0.5194
H 1.1605 2.4479 -0.0375
C -0.4983 -0.2200 1.4138
C -1.2331 1.0322 1.0776
H 2.9335 -4.1349 -1.8551
H 1.4649 1.1634 -2.1241
C 1.0961 -0.2844 -0.6120
H -1.1455 -0.8790 1.9942
H -3.4857 -0.3224 2.2323
C -0.9201 2.0441 0.2057
C 2.5842 -2.1890 -1.0831
N -1.9008 3.0101 0.2161
H -4.1084 1.2165 2.8389
H 2.7331 -2.9193 -3.1329
H 4.2230 -2.9837 -2.1721
H -3.7034 3.0880 1.3508
N -2.4408 1.3947 1.6382
C -3.2044 0.6562 2.6170

Vibrational wavenumbers, cm⁻¹: 32, 48, 60, 81, 105, 117, 147, 196, 213, 222, 248, 301, 306, 338, 384, 400, 420, 456, 504, 556, 586, 632, 646, 666, 682, 713, 760, 806, 830, 869, 912, 938, 971, 1007, 1015, 1057, 1060, 1074, 1090, 1097, 1124, 1146, 1154, 1176, 1193, 1242, 1257, 1272, 1275, 1290, 1323, 1343, 1356, 1373, 1385, 1397, 1405, 1417, 1431, 1459, 1464, 1480, 1480, 1488, 1490, 1493, 1496, 1501, 1530, 1542, 1545, 1630, 1738, 3013, 3017, 3019, 3029, 3042, 3049, 3057, 3068, 3079, 3099, 3099, 3120, 3142, 3147, 3148, 3247, 3649
Zero-point energy: 727 kJ/mol
Entropy at 298.15 K (vibrations below 60 cm^-1 counted as 60): 510.5 J/(mol K)
Rotational constants (GHz): 1.465, 0.300, 0.262